Calculated conformers of C[C@H]1C[C@H]2O[C@@H](O)O[C@]2([C@@H](O)[C@@H]2[C@H]3CN[C@@H](CCO)S[C@H]32)C1 (isolated molecules, atoms numbered as in the SMILES, hydrogens last, ±0.004 eV)

conformer: shape | ΔE (eV)
- 1: O5-C6-O7-H31 47°; O8-C9-C10-O11 29°; C9-C10-O11-H33 -58°; C9-C10-C12-C13 -97°; N15-C16-C17-C18 -63°; hydrogen bond O7-H···O11 2.07 Å; hydrogen bond O19-H···N15 2.02 Å | 0.000
- 2: O5-C6-O7-H31 55°; O8-C9-C10-O11 -175°; C9-C10-O11-H33 -166°; C9-C10-C12-C13 -89°; N15-C16-C17-C18 -67° | 0.049
- 3: O5-C6-O7-H31 -75°; O8-C9-C10-O11 -58°; C9-C10-O11-H33 55°; C9-C10-C12-C13 173°; N15-C16-C17-C18 -66°; hydrogen bond O11-H···O8 2.23 Å | 0.069
- 4: O5-C6-O7-H31 -145°; O8-C9-C10-O11 -51°; C9-C10-O11-H33 47°; C9-C10-C12-C13 -97°; N15-C16-C17-C18 -68°; hydrogen bond O11-H···O8 2.13 Å | 0.097
- 5: O5-C6-O7-H31 70°; O8-C9-C10-O11 57°; C9-C10-O11-H33 44°; C9-C10-C12-C13 -103°; N15-C16-C17-C18 -67°; hydrogen bond O7-H···O11 2.00 Å; hydrogen bond O11-H···O5 1.99 Å | 0.104